Relaxed molecules: calculated positions (Å); atoms in the order of the SMILES, hydrogens last

atom x y z
C1 2.878 -1.520 -1.664
C2 2.212 -0.385 -1.468
C3 1.356 -0.123 -0.267
O4 1.867 1.063 0.332
C5 1.234 1.400 1.564
C6 1.487 0.400 2.644
C7 0.495 -0.299 3.196
O8 0.609 -1.222 4.186
C9 -0.097 0.024 -0.657
C10 -1.007 -1.003 -0.430
C11 -2.335 -0.889 -0.823
C12 -2.785 0.271 -1.454
N13 -4.132 0.422 -1.797
C14 -1.877 1.312 -1.671
C15 -0.553 1.184 -1.281
H16 3.466 -1.682 -2.556
H17 2.852 -2.319 -0.934
H18 2.246 0.412 -2.202
H19 1.449 -0.965 0.427
H20 1.655 2.370 1.825
H21 0.157 1.523 1.418
H22 2.513 0.243 2.962
H23 -0.535 -0.176 2.887
H24 1.533 -1.293 4.437
H25 -0.676 -1.910 0.063
H26 -3.030 -1.696 -0.631
H27 -4.293 1.081 -2.539
H28 -4.608 -0.447 -1.977
H29 -2.217 2.224 -2.145
H30 0.138 2.001 -1.448

Bonds of each atom but hydrogen, with their lengths:
C1: C2 1.330, H16 1.081, H17 1.083
C2: C1 1.330, C3 1.498, H18 1.084
C3: C2 1.498, O4 1.424, C9 1.512, H19 1.095
O4: C3 1.424, C5 1.426
C5: O4 1.426, C6 1.493, H20 1.089, H21 1.094
C6: C5 1.493, C7 1.333, H22 1.086
C7: C6 1.333, O8 1.358, H23 1.082
O8: C7 1.358, H24 0.960
C9: C3 1.512, C10 1.391, C15 1.394
C10: C9 1.391, C11 1.390, H25 1.084
C11: C10 1.390, C12 1.395, H26 1.082
C12: C11 1.395, N13 1.398, C14 1.398
N13: C12 1.398, H27 1.005, H28 1.007
C14: C12 1.398, C15 1.386, H29 1.083
C15: C9 1.394, C14 1.386, H30 1.083

Double bonds: C1=C2, C6=C7
Aromatic bonds: C9:C10, C9:C15, C10:C11, C11:C12, C12:C14, C14:C15

SMILES: C=C[C@@H](OC/C=C/O)c1ccc(N)cc1


atom x y z
C1 0.229 2.851 0.188
C2 0.495 1.829 -0.627
C3 1.893 1.433 -0.995
C4 -0.607 1.003 -1.237
C5 -0.514 -0.454 -0.853
C6 -0.653 -0.741 0.554
C7 -0.776 -0.908 1.746
C8 -0.927 -1.116 3.180
N9 -0.312 -1.328 -1.763
C10 -0.218 -2.727 -1.395
H11 1.023 3.449 0.614
H12 -0.787 3.113 0.444
H13 2.022 1.434 -2.078
H14 2.622 2.109 -0.553
H15 2.109 0.419 -0.653
H16 -0.552 1.040 -2.326
H17 -1.574 1.394 -0.918
H18 -1.980 -1.114 3.455
H19 -0.428 -0.322 3.735
H20 -0.496 -2.069 3.481
H21 -0.996 -3.273 -1.927
H22 -0.312 -2.914 -0.323
H23 0.739 -3.108 -1.747

Bonds of each atom but hydrogen, with their lengths:
C1: C2 1.334, H11 1.081, H12 1.080
C2: C1 1.334, C3 1.499, C4 1.506
C3: C2 1.499, H13 1.091, H14 1.088, H15 1.092
C4: C2 1.506, C5 1.510, H16 1.091, H17 1.091
C5: C4 1.510, C6 1.443, N9 1.278
C6: C5 1.443, C7 1.210
C7: C6 1.210, C8 1.457
C8: C7 1.457, H18 1.088, H19 1.090, H20 1.088
N9: C5 1.278, C10 1.450
C10: N9 1.450, H21 1.089, H22 1.092, H23 1.089

Double bonds: C1=C2, C5=N9
Triple bond: C6#C7

SMILES: C=C(C)C/C(C#CC)=N/C


atom x y z
C1 -1.884 -0.579 2.629
C2 -1.583 -0.666 1.334
C3 -1.123 0.481 0.473
C4 -0.642 1.635 1.330
O5 -1.170 2.717 1.373
C6 0.003 0.089 -0.460
C7 0.054 0.609 -1.752
C8 1.102 0.295 -2.609
C9 2.103 -0.541 -2.146
F10 3.118 -0.851 -2.968
C11 2.092 -1.070 -0.869
C12 1.032 -0.749 -0.029
H13 -1.811 0.352 3.176
H14 -2.229 -1.443 3.176
H15 -1.676 -1.619 0.826
H16 -1.961 0.853 -0.120
H17 0.264 1.417 1.925
H18 -0.735 1.266 -2.094
H19 1.150 0.683 -3.615
H20 2.894 -1.718 -0.551
H21 1.003 -1.163 0.971

Bonds of each atom but hydrogen, with their lengths:
C1: C2 1.332, H13 1.082, H14 1.079
C2: C1 1.332, C3 1.506, H15 1.084
C3: C2 1.506, C4 1.516, C6 1.514, H16 1.092
C4: C3 1.516, O5 1.205, H17 1.106
O5: C4 1.205
C6: C3 1.514, C7 1.394, C12 1.395
C7: C6 1.394, C8 1.390, H18 1.082
C8: C7 1.390, C9 1.384, H19 1.079
C9: C8 1.384, F10 1.342, C11 1.382
F10: C9 1.342
C11: C9 1.382, C12 1.390, H20 1.079
C12: C6 1.395, C11 1.390, H21 1.083

Double bonds: C1=C2, C4=O5
Aromatic bonds: C6:C7, C6:C12, C7:C8, C8:C9, C9:C11, C11:C12

SMILES: C=C[C@@H](C=O)c1ccc(F)cc1


atom x y z
O1 -1.986 -1.847 0.177
C2 -2.169 -1.099 -1.023
B3 -1.679 0.378 -0.909
C4 -0.932 0.943 0.334
C5 0.568 0.855 0.026
C6 1.229 -0.538 -0.116
C7 2.478 0.035 0.589
C8 1.579 1.155 1.157
H9 -2.300 -2.740 0.028
H10 -1.631 -1.559 -1.864
H11 -3.226 -1.088 -1.328
H12 -1.829 1.051 -1.888
H13 -1.133 0.364 1.236
H14 -1.182 1.990 0.520
H15 0.816 1.465 -0.847
H16 1.346 -0.953 -1.116
H17 0.712 -1.264 0.513
H18 3.001 -0.605 1.296
H19 3.192 0.429 -0.132
H20 1.984 2.163 1.225
H21 1.159 0.870 2.122

Bonds of each atom but hydrogen, with their lengths:
O1: C2 1.426, H9 0.958
C2: O1 1.426, B3 1.560, H10 1.099, H11 1.100
B3: C2 1.560, C4 1.556, H12 1.197
C4: B3 1.556, C5 1.534, H13 1.091, H14 1.092
C5: C4 1.534, C6 1.548, C8 1.546, H15 1.093
C6: C5 1.548, C7 1.544, H16 1.089, H17 1.091
C7: C6 1.544, C8 1.544, H18 1.088, H19 1.089
C8: C5 1.546, C7 1.544, H20 1.088, H21 1.090

SMILES: OCBCC1CCC1


atom x y z
Cl1 -2.996 -3.775 1.736
C2 -1.921 -2.895 0.701
C3 -2.174 -1.556 0.438
C4 -1.304 -0.856 -0.388
C5 -0.184 -1.474 -0.960
Si6 1.018 -0.508 -2.004
C7 2.111 0.573 -0.919
C8 1.263 1.437 -0.029
C9 0.946 1.033 1.269
C10 0.100 1.794 2.067
C11 -0.450 2.974 1.578
C12 -0.142 3.387 0.286
C13 0.704 2.624 -0.510
C14 0.033 -2.827 -0.677
C15 -0.825 -3.544 0.151
H16 -3.033 -1.073 0.879
H17 -1.501 0.192 -0.580
H18 1.844 -1.462 -2.777
H19 0.274 0.372 -2.930
H20 2.764 -0.067 -0.324
H21 2.746 1.184 -1.563
H22 1.360 0.110 1.652
H23 -0.132 1.462 3.070
H24 -1.106 3.568 2.198
H25 -0.560 4.306 -0.102
H26 0.936 2.951 -1.516
H27 0.885 -3.339 -1.107
H28 -0.652 -4.588 0.367

Bonds of each atom but hydrogen, with their lengths:
Cl1: C2 1.732
C2: Cl1 1.732, C3 1.388, C15 1.387
C3: C2 1.388, C4 1.389, H16 1.080
C4: C3 1.389, C5 1.401, H17 1.084
C5: C4 1.401, Si6 1.862, C14 1.399
Si6: C5 1.862, C7 1.882, H18 1.480, H19 1.478
C7: Si6 1.882, C8 1.503, H20 1.091, H21 1.091
C8: C7 1.503, C9 1.396, C13 1.397
C9: C8 1.396, C10 1.390, H22 1.082
C10: C9 1.390, C11 1.391, H23 1.082
C11: C10 1.391, C12 1.391, H24 1.081
C12: C11 1.391, C13 1.390, H25 1.082
C13: C8 1.397, C12 1.390, H26 1.083
C14: C5 1.399, C15 1.391, H27 1.083
C15: C2 1.387, C14 1.391, H28 1.080

Aromatic bonds: C2:C3, C2:C15, C3:C4, C4:C5, C5:C14, C8:C9, C8:C13, C9:C10, C10:C11, C11:C12, C12:C13, C14:C15

SMILES: Clc1ccc([SiH2]Cc2ccccc2)cc1


atom x y z
C1 0.087 2.984 -0.312
C2 0.850 2.052 -0.269
C3 1.720 0.892 -0.220
S4 1.522 -0.226 -1.658
S5 -0.474 -0.558 -1.785
C6 -0.759 -1.892 -0.596
C7 -0.824 -1.516 0.877
N8 -1.140 -0.233 1.164
O9 -0.643 -2.368 1.726
H10 -0.565 3.822 -0.357
H11 2.769 1.190 -0.268
H12 1.564 0.332 0.698
H13 -0.004 -2.665 -0.715
H14 -1.727 -2.318 -0.867
H15 -1.198 0.031 2.130
H16 -1.178 0.472 0.449

Bonds of each atom but hydrogen, with their lengths:
C1: C2 1.205, H10 1.063
C2: C1 1.205, C3 1.451
C3: C2 1.451, S4 1.832, H11 1.092, H12 1.087
S4: C3 1.832, S5 2.027
S5: S4 2.027, C6 1.810
C6: S5 1.810, C7 1.522, H13 1.087, H14 1.092
C7: C6 1.522, N8 1.352, O9 1.216
N8: C7 1.352, H15 1.003, H16 1.005
O9: C7 1.216

Double bond: C7=O9
Triple bond: C1#C2

SMILES: C#CCSSCC(N)=O


atom x y z
O1 2.119 0.711 -4.248
C2 1.656 0.090 -3.316
C3 1.070 0.708 -2.127
C4 0.564 -0.053 -1.139
C5 -0.033 0.468 0.065
C6 -0.522 -0.324 1.042
C7 -1.116 0.199 2.247
C8 -1.624 -0.527 3.251
Cl9 -1.648 -2.249 3.265
H10 1.651 -1.016 -3.318
H11 1.061 1.790 -2.081
H12 0.603 -1.134 -1.242
H13 -0.083 1.546 0.174
H14 -0.470 -1.400 0.931
H15 -1.163 1.276 2.360
H16 -2.061 -0.085 4.131

Bonds of each atom but hydrogen, with their lengths:
O1: C2 1.212
C2: O1 1.212, C3 1.463, H10 1.106
C3: C2 1.463, C4 1.346, H11 1.083
C4: C3 1.346, C5 1.441, H12 1.087
C5: C4 1.441, C6 1.349, H13 1.085
C6: C5 1.349, C7 1.442, H14 1.083
C7: C6 1.442, C8 1.339, H15 1.084
C8: C7 1.339, Cl9 1.722, H16 1.077
Cl9: C8 1.722

Double bonds: O1=C2, C3=C4, C5=C6, C7=C8

SMILES: O=C/C=C/C=C/C=C\Cl


atom x y z
C1 -0.224 2.096 -0.569
S2 -0.499 1.510 1.101
O3 -1.884 0.985 1.139
C4 0.602 -0.017 1.002
C5 2.014 0.488 1.093
O6 2.756 0.584 0.145
C7 0.300 -0.863 -0.170
C8 -0.773 -1.670 -0.185
N9 -1.122 -2.525 -1.214
H10 -0.598 1.340 -1.256
H11 0.837 2.283 -0.726
H12 -0.793 3.016 -0.666
H13 0.329 -0.488 1.949
H14 2.336 0.821 2.094
H15 0.952 -0.775 -1.029
H16 -1.419 -1.722 0.681
H17 -2.101 -2.737 -1.279
H18 -0.710 -2.322 -2.109

Bonds of each atom but hydrogen, with their lengths:
C1: S2 1.791, H10 1.088, H11 1.089, H12 1.086
S2: C1 1.791, O3 1.482, C4 1.885
O3: S2 1.482
C4: S2 1.885, C5 1.502, C7 1.477, H13 1.092
C5: C4 1.502, O6 1.208, H14 1.103
O6: C5 1.208
C7: C4 1.477, C8 1.343, H15 1.082
C8: C7 1.343, N9 1.383, H16 1.082
N9: C8 1.383, H17 1.004, H18 1.006

Double bonds: S2=O3, C5=O6, C7=C8

SMILES: C[S@@](=O)[C@H](C=O)/C=C/N